**Bond strengths (computed, isolated molecules, 298.15 K, ±0.6 kcal/mol)**

**CN(C)c1cccc(CCC(=O)O)c1**

bond: radicals formed, bond dissociation enthalpy (kcal/mol)
- C-N: [CH3] + C[N]c1cccc(CCC(=O)O)c1, 69.8
- C-N: C[N]C + O=C(O)CCc1c[c]ccc1, 94.7
- C-C: CN(C)c1c[c]ccc1 + [CH2]CC(=O)O, 103.0
- C-C: [CH2]c1cccc(N(C)C)c1 + [CH2]C(=O)O, 74.9
- C-C: [CH2]Cc1cccc(N(C)C)c1 + O=[C]O, 94.0
- C-O: CN(C)c1cccc(CC[C]=O)c1 + [OH], 109.4
- C-H: [CH2]N(C)c1cccc(CCC(=O)O)c1 + [H], 90.1
- C-H: CN(C)c1[c]ccc(CCC(=O)O)c1 + [H], 111.4
- C-H: CN(C)c1c[c]cc(CCC(=O)O)c1 + [H], 112.1
- C-H: CN(C)c1cc[c]c(CCC(=O)O)c1 + [H], 113.5
- C-H: CN(C)c1cccc([CH]CC(=O)O)c1 + [H], 89.2
- C-H: CN(C)c1cccc(C[CH]C(=O)O)c1 + [H], 93.8
- O-H: CN(C)c1cccc(CCC([O])=O)c1 + [H], 109.3
- C-H: CN(C)c1[c]c(CCC(=O)O)ccc1 + [H], 111.5

**CN(C)c1cccc(CCC(C)(C)C)c1**

- C-N: [CH3] + C[N]c1cccc(CCC(C)(C)C)c1, 69.4
- C-N: C[N]C + CC(C)(C)CCc1c[c]ccc1, 94.1
- C-C: CN(C)c1c[c]ccc1 + [CH2]CC(C)(C)C, 101.9
- C-C: [CH2]c1cccc(N(C)C)c1 + [CH2]C(C)(C)C, 77.4
- C-C: [CH2]Cc1cccc(N(C)C)c1 + C[C](C)C, 86.5
- C-C: C[C](C)CCc1cccc(N(C)C)c1 + [CH3], 85.9
- C-H: [CH2]N(C)c1cccc(CCC(C)(C)C)c1 + [H], 90.0
- C-H: CN(C)c1[c]ccc(CCC(C)(C)C)c1 + [H], 111.4
- C-H: CN(C)c1c[c]cc(CCC(C)(C)C)c1 + [H], 112.0
- C-H: CN(C)c1cc[c]c(CCC(C)(C)C)c1 + [H], 113.6
- C-H: CN(C)c1cccc([CH]CC(C)(C)C)c1 + [H], 87.3
- C-H: CN(C)c1cccc(C[CH]C(C)(C)C)c1 + [H], 99.7
- C-H: [CH2]C(C)(C)CCc1cccc(N(C)C)c1 + [H], 101.9
- C-H: CN(C)c1[c]c(CCC(C)(C)C)ccc1 + [H], 111.1

**CN(C)c1cccc(CCC2CC2)c1**

- C-N: [CH3] + C[N]c1cccc(CCC2CC2)c1, 69.4
- C-N: C[N]C + [c]1cccc(CCC2CC2)c1, 94.2
- C-C: CN(C)c1c[c]ccc1 + [CH2]CC1CC1, 102.7
- C-C: [CH2]c1cccc(N(C)C)c1 + [CH2]C1CC1, 75.1
- C-C: [CH2]Cc1cccc(N(C)C)c1 + [CH]1CC1, 99.2
- C-H: [CH2]N(C)c1cccc(CCC2CC2)c1 + [H], 89.9
- C-H: CN(C)c1[c]ccc(CCC2CC2)c1 + [H], 111.4
- C-H: CN(C)c1c[c]cc(CCC2CC2)c1 + [H], 112.0
- C-H: CN(C)c1cc[c]c(CCC2CC2)c1 + [H], 113.5
- C-H: CN(C)c1cccc([CH]CC2CC2)c1 + [H], 88.8
- C-H: CN(C)c1cccc(C[CH]C2CC2)c1 + [H], 97.6
- C-H: CN(C)c1cccc(CC[C]2CC2)c1 + [H], 106.2
- C-H: CN(C)c1cccc(CCC2[CH]C2)c1 + [H], 108.7
- C-H: CN(C)c1[c]c(CCC2CC2)ccc1 + [H], 111.1

**CN(C)c1cccc(CCC=O)c1**

- C-N: [CH3] + C[N]c1cccc(CCC=O)c1, 69.8
- C-N: C[N]C + O=CCCc1c[c]ccc1, 94.7
- C-C: CN(C)c1c[c]ccc1 + [CH2]CC=O, 102.5
- C-C: [CH2]c1cccc(N(C)C)c1 + [CH2]C=O, 71.4
- C-C: [CH2]Cc1cccc(N(C)C)c1 + [CH]=O, 84.5
- C-H: [CH2]N(C)c1cccc(CCC=O)c1 + [H], 90.2
- C-H: CN(C)c1[c]ccc(CCC=O)c1 + [H], 111.5
- C-H: CN(C)c1c[c]cc(CCC=O)c1 + [H], 112.0
- C-H: CN(C)c1cc[c]c(CCC=O)c1 + [H], 113.4
- C-H: CN(C)c1cccc([CH]CC=O)c1 + [H], 88.9
- C-H: CN(C)c1cccc(C[CH]C=O)c1 + [H], 90.0
- C-H: CN(C)c1cccc(CC[C]=O)c1 + [H], 89.1
- C-H: CN(C)c1[c]c(CCC=O)ccc1 + [H], 111.3